Bond strengths, calculated (isolated molecules, 298.15 K, some bonds left out, machine-learned potential, ±0.02 eV):

NC(S)C(=O)OCF:

bond,radicals formed,bond dissociation enthalpy (eV)
C-S,N[CH]C(=O)OCF + [SH],2.351
C-N,[NH2] + O=C([CH]S)OCF,3.108
C-H,N[C](S)C(=O)OCF + [H],3.381
C-C,N[CH]S + O=[C]OCF,3.579
S-H,NC([S])C(=O)OCF + [H],3.828
C-O,NC(S)[C]=O + [O]CF,4.118
N-H,[NH]C(S)C(=O)OCF + [H],4.411
C-H,NC(S)C(=O)O[CH]F + [H],4.413
C-F,[CH2]OC(=O)C(N)S + [F],5.013

NC(S)C(=O)OCO:

bond,radicals formed,bond dissociation enthalpy (eV)
C-S,N[CH]C(=O)OCO + [SH],2.368
C-N,[NH2] + O=C([CH]S)OCO,3.112
C-H,N[C](S)C(=O)OCO + [H],3.384
C-C,N[CH]S + O=[C]OCO,3.618
S-H,NC([S])C(=O)OCO + [H],3.820
C-O,NC(S)[C]=O + [O]CO,4.320
C-H,NC(S)C(=O)O[CH]O + [H],4.364
C-O,[CH2]OC(=O)C(N)S + [OH],4.399
N-H,[NH]C(S)C(=O)OCO + [H],4.406
O-H,NC(S)C(=O)OC[O] + [H],4.656